## Acidities (calculated, gas phase, 298.15 K, machine-learned potential, ±2 kJ/mol)

### CSC(=O)CC(F)(F)F

| ion formed | atom | deprotonation enthalpy (kJ/mol) |
| --- | --- | --- |
| CSC(=O)[CH-]C(F)(F)F | C | 1439.0 |

### O=C(O)CC(=O)NCS

| ion formed | atom | deprotonation enthalpy (kJ/mol) |
| --- | --- | --- |
| O=C([O-])CC(=O)NCS | O | 1369.3 |
| O=C(O)CC(=O)NC[S-] | S | 1391.8 |
| O=C(O)CC(=O)[N-]CS | N | 1396.1 |
| O=C(O)[CH-]C(=O)NCS | C | 1401.3 |

### CC(=O)OC1C=C1S

| ion formed | atom | deprotonation enthalpy (kJ/mol) |
| --- | --- | --- |
| CC(=O)OC1C=C1[S-] | S | 1389.5 |